Relaxed molecules, calculated positions (Å). Atoms in the order of the SMILES, hydrogens last

atom,x (Å),y (Å),z (Å)
Br1,-1.768,0.448,2.666
C2,-0.805,0.711,1.035
N3,-1.582,1.009,-0.145
C4,-0.875,-0.283,-0.043
C5,0.320,-0.526,-0.896
C6,1.645,-0.726,-0.311
O7,1.283,0.528,-0.902
H8,0.115,1.249,1.203
H9,-1.050,1.652,-0.724
H10,-1.544,-1.124,0.084
H11,0.122,-0.946,-1.876
H12,2.393,-1.285,-0.857
H13,1.744,-0.708,0.767

Bonds of each atom but hydrogen, with their lengths:
Br1: C2 1.912
C2: Br1 1.912, N3 1.444, C4 1.468, H8 1.079
N3: C2 1.444, C4 1.476, H9 1.016
C4: C2 1.468, N3 1.476, C5 1.488, H10 1.082
C5: C4 1.488, C6 1.462, O7 1.428, H11 1.084
C6: C5 1.462, O7 1.433, H12 1.082, H13 1.083
O7: C5 1.428, C6 1.433

SMILES: Br[C@@H]1N[C@H]1[C@@H]1CO1


atom,x (Å),y (Å),z (Å)
C1,-2.874,-0.971,-0.780
C2,-1.498,-0.381,-0.918
O3,-1.312,0.720,-1.393
C4,-0.349,-1.225,-0.421
C5,1.005,-0.629,-0.731
C6,2.167,-1.394,-0.075
O7,2.538,-2.536,-0.075
N8,2.610,-0.264,0.556
C9,1.524,0.597,0.099
C10,0.591,1.089,1.194
C11,-0.021,2.445,0.991
O12,0.374,0.404,2.170
H13,-2.966,-1.832,-1.442
H14,-3.032,-1.328,0.237
H15,-3.625,-0.231,-1.040
H16,-0.475,-1.372,0.655
H17,-0.414,-2.220,-0.868
H18,1.133,-0.476,-1.800
H19,3.225,-0.169,1.348
H20,1.857,1.428,-0.520
H21,-0.446,2.516,-0.009
H22,0.764,3.199,1.072
H23,-0.779,2.627,1.745

Bonds of each atom but hydrogen, with their lengths:
C1: C2 1.504, H13 1.090, H14 1.089, H15 1.086
C2: C1 1.504, O3 1.213, C4 1.510
O3: C2 1.213
C4: C2 1.510, C5 1.511, H16 1.093, H17 1.093
C5: C4 1.511, C6 1.538, C9 1.569, H18 1.087
C6: C5 1.538, O7 1.201, N8 1.368
O7: C6 1.201
N8: C6 1.368, C9 1.459, H19 1.007
C9: C5 1.569, N8 1.459, C10 1.520, H20 1.088
C10: C9 1.520, C11 1.501, O12 1.212
C11: C10 1.501, H21 1.089, H22 1.091, H23 1.085
O12: C10 1.212

Double bonds: C2=O3, C6=O7, C10=O12

SMILES: CC(=O)C[C@@H]1C(=O)N[C@@H]1C(C)=O


atom,x (Å),y (Å),z (Å)
C1,-2.846,-3.195,0.795
C2,-1.804,-2.673,0.489
C3,-0.551,-2.007,0.141
C4,-0.395,-0.680,0.881
C5,-1.422,0.396,0.526
C6,-0.674,1.725,0.714
C7,0.756,1.431,0.260
S8,0.883,1.657,-1.551
C9,2.643,1.360,-1.711
O10,0.195,0.500,-2.182
C11,0.955,-0.047,0.587
O12,2.019,-0.617,0.612
H13,-3.759,-3.669,1.056
H14,0.292,-2.654,0.383
H15,-0.518,-1.812,-0.932
H16,-0.408,-0.868,1.960
H17,-2.318,0.333,1.137
H18,-1.710,0.282,-0.518
H19,-1.128,2.545,0.159
H20,-0.658,2.006,1.768
H21,1.528,2.056,0.705
H22,3.186,2.154,-1.201
H23,2.889,0.386,-1.295
H24,2.849,1.393,-2.779

Bonds of each atom but hydrogen, with their lengths:
C1: C2 1.205, H13 1.061
C2: C1 1.205, C3 1.461
C3: C2 1.461, C4 1.527, H14 1.090, H15 1.091
C4: C3 1.527, C5 1.529, C11 1.520, H16 1.095
C5: C4 1.529, C6 1.537, H17 1.086, H18 1.089
C6: C5 1.537, C7 1.529, H19 1.089, H20 1.091
C7: C6 1.529, S8 1.829, C11 1.527, H21 1.088
S8: C7 1.829, C9 1.792, O10 1.487
C9: S8 1.792, H22 1.089, H23 1.087, H24 1.088
O10: S8 1.487
C11: C4 1.520, C7 1.527, O12 1.207
O12: C11 1.207

Double bonds: S8=O10, C11=O12
Triple bond: C1#C2

C7 [C@H]: H21, S8, C11 anticlockwise seen from C6

SMILES: C#CC[C@@H]1CC[C@H]([S@@](C)=O)C1=O


atom,x (Å),y (Å),z (Å)
C1,1.924,2.438,2.180
C2,1.086,1.637,1.299
C3,0.387,0.976,0.569
C4,-0.389,0.127,-0.276
N5,-1.414,0.668,-0.947
C6,-2.134,-0.130,-1.734
C7,-1.889,-1.490,-1.900
C8,-0.832,-2.056,-1.209
C9,-0.066,-1.240,-0.382
C10,1.036,-1.784,0.351
N11,1.924,-2.246,0.934
H12,2.692,1.818,2.638
H13,1.324,2.887,2.970
H14,2.408,3.236,1.622
H15,-2.952,0.345,-2.259
H16,-2.511,-2.081,-2.554
H17,-0.594,-3.106,-1.299

Bonds of each atom but hydrogen, with their lengths:
C1: C2 1.456, H12 1.088, H13 1.089, H14 1.087
C2: C1 1.456, C3 1.208
C3: C2 1.208, C4 1.427
C4: C3 1.427, N5 1.339, C9 1.409
N5: C4 1.339, C6 1.332
C6: N5 1.332, C7 1.392, H15 1.082
C7: C6 1.392, C8 1.384, H16 1.079
C8: C7 1.384, C9 1.392, H17 1.080
C9: C4 1.409, C8 1.392, C10 1.431
C10: C9 1.431, N11 1.158
N11: C10 1.158

Triple bonds: C2#C3, C10#N11
Aromatic bonds: C4:N5, C4:C9, N5:C6, C6:C7, C7:C8, C8:C9

SMILES: CC#Cc1ncccc1C#N


atom,x (Å),y (Å),z (Å)
O1,-2.906,1.120,0.076
P2,-2.689,-0.107,-0.676
O3,-2.673,-1.427,0.186
O4,-3.739,-0.391,-1.813
O5,-1.350,-0.240,-1.502
C6,-0.105,-0.260,-0.882
C7,0.807,-1.196,-1.348
C8,2.078,-1.228,-0.789
C9,2.423,-0.340,0.223
C10,1.499,0.596,0.679
C11,1.859,1.547,1.767
Br12,1.493,0.768,3.528
C13,0.223,0.643,0.119
H14,-3.045,-1.277,1.059
H15,-4.276,0.389,-1.978
H16,0.512,-1.875,-2.133
H17,2.798,-1.950,-1.144
H18,3.411,-0.375,0.664
H19,2.918,1.782,1.777
H20,1.270,2.457,1.732
H21,-0.508,1.366,0.454

Bonds of each atom but hydrogen, with their lengths:
O1: P2 1.455
P2: O1 1.455, O3 1.577, O4 1.574, O5 1.579
O3: P2 1.577, H14 0.961
O4: P2 1.574, H15 0.961
O5: P2 1.579, C6 1.391
C6: O5 1.391, C7 1.387, C13 1.387
C7: C6 1.387, C8 1.389, H16 1.079
C8: C7 1.389, C9 1.390, H17 1.080
C9: C8 1.390, C10 1.392, H18 1.083
C10: C9 1.392, C11 1.489, C13 1.394
C11: C10 1.489, Br12 1.960, H19 1.085, H20 1.085
Br12: C11 1.960
C13: C6 1.387, C10 1.394, H21 1.081

Double bond: O1=P2
Aromatic bonds: C6:C7, C6:C13, C7:C8, C8:C9, C9:C10, C10:C13

SMILES: O=P(O)(O)Oc1cccc(CBr)c1


atom,x (Å),y (Å),z (Å)
C1,0.126,-0.324,-3.063
C2,-0.386,-0.998,-2.040
C3,-0.182,-0.610,-0.603
C4,0.409,-1.744,0.151
N5,0.867,-2.601,0.779
O6,0.635,0.526,-0.524
C7,0.908,0.962,0.809
C8,-0.320,1.370,1.553
C9,-0.709,0.705,2.632
F10,-1.793,1.063,3.328
H11,0.736,0.552,-2.903
H12,-0.060,-0.642,-4.078
H13,-0.996,-1.879,-2.192
H14,-1.157,-0.419,-0.139
H15,1.583,1.804,0.680
H16,1.439,0.176,1.354
H17,-0.896,2.216,1.204
H18,-0.208,-0.156,3.052

Bonds of each atom but hydrogen, with their lengths:
C1: C2 1.328, H11 1.079, H12 1.080
C2: C1 1.328, C3 1.502, H13 1.082
C3: C2 1.502, C4 1.485, O6 1.402, H14 1.097
C4: C3 1.485, N5 1.157
N5: C4 1.157
O6: C3 1.402, C7 1.429
C7: O6 1.429, C8 1.493, H15 1.087, H16 1.094
C8: C7 1.493, C9 1.326, H17 1.081
C9: C8 1.326, F10 1.337, H18 1.081
F10: C9 1.337

Double bonds: C1=C2, C8=C9
Triple bond: C4#N5

C3 [C@@H]: H14, C4, O6 clockwise seen from C2
C8=C9 E: C7 and F10 on opposite sides

SMILES: C=C[C@@H](C#N)OC/C=C/F


atom,x (Å),y (Å),z (Å)
C1,-2.027,2.292,0.286
S2,-1.105,1.262,1.386
O3,-2.005,0.808,2.404
O4,0.097,1.961,1.736
C5,-0.677,-0.116,0.400
C6,0.604,-0.340,0.077
C7,1.060,-1.489,-0.671
C8,2.363,-1.672,-0.944
S9,3.086,-2.988,-1.818
H10,-1.383,2.612,-0.528
H11,-2.887,1.738,-0.080
H12,-2.352,3.145,0.878
H13,-1.491,-0.780,0.141
H14,1.345,0.378,0.409
H15,0.323,-2.209,-1.007
H16,3.094,-0.950,-0.601
H17,1.952,-3.653,-2.066

Bonds of each atom but hydrogen, with their lengths:
C1: S2 1.767, H10 1.086, H11 1.086, H12 1.088
S2: C1 1.767, O3 1.433, O4 1.434, C5 1.748
O3: S2 1.433
O4: S2 1.434
C5: S2 1.748, C6 1.340, H13 1.082
C6: C5 1.340, C7 1.445, H14 1.084
C7: C6 1.445, C8 1.344, H15 1.084
C8: C7 1.344, S9 1.737, H16 1.083
S9: C8 1.737, H17 1.338

Double bonds: S2=O3, S2=O4, C5=C6, C7=C8

C5=C6 E: S2 and C7 on opposite sides
C7=C8 E: C6 and S9 on opposite sides

SMILES: CS(=O)(=O)/C=C/C=C/S


atom,x (Å),y (Å),z (Å)
C1,2.319,-0.160,1.813
C2,1.948,0.402,0.468
O3,2.682,1.140,-0.161
C4,0.634,0.031,-0.084
C5,-0.381,-0.744,0.343
C6,-1.222,-0.486,-0.888
C7,-2.498,0.261,-0.637
F8,-3.093,0.580,-1.816
F9,-3.372,-0.525,0.050
C10,-0.040,0.407,-1.385
H11,3.319,0.168,2.079
H12,1.608,0.181,2.566
H13,2.277,-1.248,1.792
H14,-0.555,-1.342,1.227
H15,-1.440,-1.357,-1.506
H16,-2.355,1.181,-0.069
H17,0.449,0.047,-2.286
H18,-0.277,1.463,-1.504

Bonds of each atom but hydrogen, with their lengths:
C1: C2 1.504, H11 1.086, H12 1.090, H13 1.089
C2: C1 1.504, O3 1.216, C4 1.473
O3: C2 1.216
C4: C2 1.473, C5 1.347, C10 1.513
C5: C4 1.347, C6 1.513, H14 1.081
C6: C5 1.513, C7 1.500, C10 1.563, H15 1.090
C7: C6 1.500, F8 1.359, F9 1.361, H16 1.091
F8: C7 1.359
F9: C7 1.361
C10: C4 1.513, C6 1.563, H17 1.087, H18 1.089

Double bonds: C2=O3, C4=C5

C6 [C@@H]: H15, C7, C10 clockwise seen from C5

SMILES: CC(=O)C1=C[C@@H](C(F)F)C1